## Enthalpies of homolysis, computed (gas phase, 298.15 K, some bonds left out, ±0.5 kcal/mol)

### C=Cn1nnc(F)n1

| bond | radicals formed | enthalpy of homolysis (kcal/mol) |
| --- | --- | --- |
| C-F | C=Cn1n[c]nn1 + fluorine atom ([F]) | 132.0 |
| C-H | [CH]=Cn1nnc(F)n1 + hydrogen atom ([H]) | 115.0 |
| C-N | vinyl radical ([CH]=C) + FC1=N[N]N=N1 | 110.9 |

### C=Cn1nnc(NO)n1

| bond | radicals formed | enthalpy of homolysis (kcal/mol) |
| --- | --- | --- |
| C-H | [CH]=Cn1nnc(NO)n1 + hydrogen atom ([H]) | 114.9 |
| C-N | vinyl radical ([CH]=C) + ONC1=N[N]N=N1 | 96.8 |
| C-N | C=Cn1n[c]nn1 + [NH]O | 93.2 |
| N-H | C=Cn1nnc([N]O)n1 + hydrogen atom ([H]) | 79.8 |
| O-H | C=Cn1nnc(N[O])n1 + hydrogen atom ([H]) | 76.6 |
| N-O | C=Cn1nnc([NH])n1 + hydroxyl radical ([OH]) | 52.2 |

### C=Cn1nnnc1C

| bond | radicals formed | enthalpy of homolysis (kcal/mol) |
| --- | --- | --- |
| C-C | C=Cn1[c]nnn1 + methyl radical ([CH3]) | 115.3 |
| C-H | [CH]=Cn1nnnc1C + hydrogen atom ([H]) | 112.8 |
| C-H | C=[C]n1nnnc1C + hydrogen atom ([H]) | 111.6 |
| C-N | vinyl radical ([CH]=C) + CC1=NN=N[N]1 | 106.9 |
| C-H | [CH2]c1nnnn1C=C + hydrogen atom ([H]) | 93.8 |

### C=Cn1nnnc1F

| bond | radicals formed | enthalpy of homolysis (kcal/mol) |
| --- | --- | --- |
| C-F | C=Cn1[c]nnn1 + fluorine atom ([F]) | 129.0 |
| C-H | [CH]=Cn1nnnc1F + hydrogen atom ([H]) | 114.2 |
| C-N | vinyl radical ([CH]=C) + FC1=NN=N[N]1 | 104.9 |

### CC(=O)C1(CO)CN1

| bond | radicals formed | enthalpy of homolysis (kcal/mol) |
| --- | --- | --- |
| O-H | CC(=O)C1(C[O])CN1 + hydrogen atom ([H]) | 107.8 |
| C-H | CC(=O)C1(CO)[CH]N1 + hydrogen atom ([H]) | 104.6 |
| N-H | CC(=O)C1(CO)C[N]1 + hydrogen atom ([H]) | 98.8 |
| C-H | [CH2]C(=O)C1(CO)CN1 + hydrogen atom ([H]) | 96.5 |
| C-O | [CH2]C1(C(C)=O)CN1 + hydroxyl radical ([OH]) | 94.3 |
| C-C | acetyl radical (C[C]=O) + OC[C]1CN1 | 93.1 |
| C-H | CC(=O)C1([CH]O)CN1 + hydrogen atom ([H]) | 92.2 |
| C-C | CC(=O)[C]1CN1 + [CH2]O | 91.9 |
| C-C | methyl radical ([CH3]) + O=[C]C1(CO)CN1 | 86.9 |

### CC(=O)C1(NC=O)CC1

| bond | radicals formed | enthalpy of homolysis (kcal/mol) |
| --- | --- | --- |
| C-H | CC(=O)C1(NC=O)[CH]C1 + hydrogen atom ([H]) | 110.7 |
| N-H | CC(=O)C1([N]C=O)CC1 + hydrogen atom ([H]) | 105.5 |
| C-N | CC(=O)[C]1CC1 + [NH]C=O | 103.2 |
| C-H | [CH2]C(=O)C1(NC=O)CC1 + hydrogen atom ([H]) | 96.7 |
| C-H | CC(=O)C1(N[C]=O)CC1 + hydrogen atom ([H]) | 94.3 |
| C-N | CC(=O)C1([NH])CC1 + formyl radical ([CH]=O) | 91.2 |
| C-C | acetyl radical (C[C]=O) + O=CN[C]1CC1 | 88.7 |
| C-C | methyl radical ([CH3]) + O=[C]C1(NC=O)CC1 | 86.2 |

### CC(=O)C1(O)CCON1

| bond | radicals formed | enthalpy of homolysis (kcal/mol) |
| --- | --- | --- |
| O-H | CC(=O)C1([O])CCON1 + hydrogen atom ([H]) | 108.0 |
| C-H | CC(=O)C1(O)[CH]CON1 + hydrogen atom ([H]) | 100.0 |
| C-H | [CH2]C(=O)C1(O)CCON1 + hydrogen atom ([H]) | 96.2 |
| C-H | CC(=O)C1(O)C[CH]ON1 + hydrogen atom ([H]) | 95.9 |
| C-C | methyl radical ([CH3]) + O=[C]C1(O)CCON1 | 89.7 |
| C-O | CC(=O)[C]1CCON1 + hydroxyl radical ([OH]) | 85.5 |
| N-H | CC(=O)C1(O)CCO[N]1 + hydrogen atom ([H]) | 82.3 |
| C-C | acetyl radical (C[C]=O) + O[C]1CCON1 | 82.0 |

### CC(=O)C1(O)SCC1O

| bond | radicals formed | enthalpy of homolysis (kcal/mol) |
| --- | --- | --- |
| O-H | CC(=O)C1(O)SCC1[O] + hydrogen atom ([H]) | 105.3 |
| C-O | CC(=O)C1(O)[CH]CS1 + hydroxyl radical ([OH]) | 98.2 |
| C-H | CC(=O)C1(O)S[CH]C1O + hydrogen atom ([H]) | 96.2 |
| C-H | [CH2]C(=O)C1(O)SCC1O + hydrogen atom ([H]) | 96.2 |
| C-H | CC(=O)C1(O)SC[C]1O + hydrogen atom ([H]) | 95.4 |
| C-C | methyl radical ([CH3]) + O=[C]C1(O)SCC1O | 88.9 |
| C-O | CC(=O)[C]1SCC1O + hydroxyl radical ([OH]) | 84.8 |
| C-C | acetyl radical (C[C]=O) + O[C]1SCC1O | 81.6 |